Calculated bond dissociation enthalpy by substituent (gas phase, 298.15 K, machine-learned potential, ±0.5 kcal/mol):

{"substituent": "phenyl", "molecule": "C=CC(OC(=O)CP(C)C)c1ccccc1", "product": "C=C[CH]c1ccccc1 + CP(C)CC([O])=O", "bond_dissociation_enthalpy_kcal_per_mol": 68.1}
{"substituent": "carboxy", "molecule": "C=CC(OC(=O)CP(C)C)C(=O)O", "product": "C=C[CH]C(=O)O + CP(C)CC([O])=O", "bond_dissociation_enthalpy_kcal_per_mol": 68.8}
{"substituent": "methylthio", "molecule": "C=CC(OC(=O)CP(C)C)SC", "product": "C=C[CH]SC + CP(C)CC([O])=O", "bond_dissociation_enthalpy_kcal_per_mol": 69.7}
{"substituent": "mercapto", "molecule": "C=CC(S)OC(=O)CP(C)C", "product": "C=C[CH]S + CP(C)CC([O])=O", "bond_dissociation_enthalpy_kcal_per_mol": 70.3}
{"substituent": "H", "molecule": "C=CCOC(=O)CP(C)C", "product": "[CH2]C=C + CP(C)CC([O])=O", "bond_dissociation_enthalpy_kcal_per_mol": 73.4}
{"substituent": "tert-butyl", "molecule": "C=CC(OC(=O)CP(C)C)C(C)(C)C", "product": "C=C[CH]C(C)(C)C + CP(C)CC([O])=O", "bond_dissociation_enthalpy_kcal_per_mol": 75.8}
{"substituent": "cyanomethyl", "molecule": "C=CC(CC#N)OC(=O)CP(C)C", "product": "C=C[CH]CC#N + CP(C)CC([O])=O", "bond_dissociation_enthalpy_kcal_per_mol": 75.9}

{"substituent": "dimethylamino", "molecule": "CN(C)c1cocc1S(C)(=O)=O", "product": "CN(C)c1[c]occ1S(C)(=O)=O + [H]", "bond_dissociation_enthalpy_kcal_per_mol": 119.8}
{"substituent": "acetyl", "molecule": "CC(=O)c1cocc1S(C)(=O)=O", "product": "CC(=O)c1[c]occ1S(C)(=O)=O + [H]", "bond_dissociation_enthalpy_kcal_per_mol": 119.8}
{"substituent": "tert-butyl", "molecule": "CC(C)(C)c1cocc1S(C)(=O)=O", "product": "CC(C)(C)c1[c]occ1S(C)(=O)=O + [H]", "bond_dissociation_enthalpy_kcal_per_mol": 119.8}
{"substituent": "isopropyl", "molecule": "CC(C)c1cocc1S(C)(=O)=O", "product": "CC(C)c1[c]occ1S(C)(=O)=O + [H]", "bond_dissociation_enthalpy_kcal_per_mol": 120.1}
{"substituent": "formyl", "molecule": "CS(=O)(=O)c1cocc1C=O", "product": "CS(=O)(=O)c1co[c]c1C=O + [H]", "bond_dissociation_enthalpy_kcal_per_mol": 120.3}
{"substituent": "aminomethyl", "molecule": "CS(=O)(=O)c1cocc1CN", "product": "CS(=O)(=O)c1co[c]c1CN + [H]", "bond_dissociation_enthalpy_kcal_per_mol": 120.3}
{"substituent": "ethyl", "molecule": "CCc1cocc1S(C)(=O)=O", "product": "CCc1[c]occ1S(C)(=O)=O + [H]", "bond_dissociation_enthalpy_kcal_per_mol": 120.4}
{"substituent": "cyclopropyl", "molecule": "CS(=O)(=O)c1cocc1C1CC1", "product": "CS(=O)(=O)c1co[c]c1C1CC1 + [H]", "bond_dissociation_enthalpy_kcal_per_mol": 120.4}
{"substituent": "vinyl", "molecule": "C=Cc1cocc1S(C)(=O)=O", "product": "C=Cc1[c]occ1S(C)(=O)=O + [H]", "bond_dissociation_enthalpy_kcal_per_mol": 120.5}
{"substituent": "benzyl", "molecule": "CS(=O)(=O)c1cocc1Cc1ccccc1", "product": "CS(=O)(=O)c1co[c]c1Cc1ccccc1 + [H]", "bond_dissociation_enthalpy_kcal_per_mol": 120.6}
{"substituent": "methyl", "molecule": "Cc1cocc1S(C)(=O)=O", "product": "Cc1[c]occ1S(C)(=O)=O + [H]", "bond_dissociation_enthalpy_kcal_per_mol": 120.6}
{"substituent": "phenyl", "molecule": "CS(=O)(=O)c1cocc1-c1ccccc1", "product": "CS(=O)(=O)c1co[c]c1-c1ccccc1 + [H]", "bond_dissociation_enthalpy_kcal_per_mol": 120.6}
{"substituent": "H", "molecule": "CS(=O)(=O)c1ccoc1", "product": "CS(=O)(=O)c1c[c]oc1 + [H]", "bond_dissociation_enthalpy_kcal_per_mol": 120.6}
{"substituent": "hydroxymethyl", "molecule": "CS(=O)(=O)c1cocc1CO", "product": "CS(=O)(=O)c1co[c]c1CO + [H]", "bond_dissociation_enthalpy_kcal_per_mol": 120.8}
{"substituent": "methylthio", "molecule": "CSc1cocc1S(C)(=O)=O", "product": "CSc1[c]occ1S(C)(=O)=O + [H]", "bond_dissociation_enthalpy_kcal_per_mol": 121.2}
{"substituent": "methoxycarbonyl", "molecule": "COC(=O)c1cocc1S(C)(=O)=O", "product": "COC(=O)c1[c]occ1S(C)(=O)=O + [H]", "bond_dissociation_enthalpy_kcal_per_mol": 121.3}
{"substituent": "methoxy", "molecule": "COc1cocc1S(C)(=O)=O", "product": "COc1[c]occ1S(C)(=O)=O + [H]", "bond_dissociation_enthalpy_kcal_per_mol": 121.3}
{"substituent": "ethynyl", "molecule": "C#Cc1cocc1S(C)(=O)=O", "product": "C#Cc1[c]occ1S(C)(=O)=O + [H]", "bond_dissociation_enthalpy_kcal_per_mol": 121.3}
{"substituent": "carboxy", "molecule": "CS(=O)(=O)c1cocc1C(=O)O", "product": "CS(=O)(=O)c1co[c]c1C(=O)O + [H]", "bond_dissociation_enthalpy_kcal_per_mol": 121.4}
{"substituent": "amino", "molecule": "CS(=O)(=O)c1cocc1N", "product": "CS(=O)(=O)c1co[c]c1N + [H]", "bond_dissociation_enthalpy_kcal_per_mol": 121.4}
{"substituent": "mercapto", "molecule": "CS(=O)(=O)c1cocc1S", "product": "CS(=O)(=O)c1co[c]c1S + [H]", "bond_dissociation_enthalpy_kcal_per_mol": 121.5}
{"substituent": "cyano", "molecule": "CS(=O)(=O)c1cocc1C#N", "product": "CS(=O)(=O)c1co[c]c1C#N + [H]", "bond_dissociation_enthalpy_kcal_per_mol": 121.8}
{"substituent": "trifluoromethyl", "molecule": "CS(=O)(=O)c1cocc1C(F)(F)F", "product": "CS(=O)(=O)c1co[c]c1C(F)(F)F + [H]", "bond_dissociation_enthalpy_kcal_per_mol": 121.9}
{"substituent": "acetoxy", "molecule": "CC(=O)Oc1cocc1S(C)(=O)=O", "product": "CC(=O)Oc1[c]occ1S(C)(=O)=O + [H]", "bond_dissociation_enthalpy_kcal_per_mol": 122.0}
{"substituent": "bromo", "molecule": "CS(=O)(=O)c1cocc1Br", "product": "CS(=O)(=O)c1co[c]c1Br + [H]", "bond_dissociation_enthalpy_kcal_per_mol": 122.1}
{"substituent": "chloro", "molecule": "CS(=O)(=O)c1cocc1Cl", "product": "CS(=O)(=O)c1co[c]c1Cl + [H]", "bond_dissociation_enthalpy_kcal_per_mol": 122.2}
{"substituent": "acetamido", "molecule": "CC(=O)Nc1cocc1S(C)(=O)=O", "product": "CC(=O)Nc1[c]occ1S(C)(=O)=O + [H]", "bond_dissociation_enthalpy_kcal_per_mol": 122.2}
{"substituent": "carbamoyl", "molecule": "CS(=O)(=O)c1cocc1C(N)=O", "product": "CS(=O)(=O)c1co[c]c1C(N)=O + [H]", "bond_dissociation_enthalpy_kcal_per_mol": 122.3}
{"substituent": "hydroxy", "molecule": "CS(=O)(=O)c1cocc1O", "product": "CS(=O)(=O)c1co[c]c1O + [H]", "bond_dissociation_enthalpy_kcal_per_mol": 122.4}
{"substituent": "fluoro", "molecule": "CS(=O)(=O)c1cocc1F", "product": "CS(=O)(=O)c1co[c]c1F + [H]", "bond_dissociation_enthalpy_kcal_per_mol": 122.5}
{"substituent": "methylsulfonyl", "molecule": "CS(=O)(=O)c1cocc1S(C)(=O)=O", "product": "CS(=O)(=O)c1[c]occ1S(C)(=O)=O + [H]", "bond_dissociation_enthalpy_kcal_per_mol": 122.7}
{"substituent": "nitro", "molecule": "CS(=O)(=O)c1cocc1[N+](=O)[O-]", "product": "CS(=O)(=O)c1co[c]c1[N+](=O)[O-] + [H]", "bond_dissociation_enthalpy_kcal_per_mol": 122.8}

{"substituent": "acetamido", "molecule": "C#CN1CCC(NC(C)=O)CC1", "product": "C#CN1[CH]CC(NC(C)=O)CC1 + [H]", "bond_dissociation_enthalpy_kcal_per_mol": 90.1}
{"substituent": "methoxycarbonyl", "molecule": "C#CN1CCC(C(=O)OC)CC1", "product": "C#CN1[CH]CC(C(=O)OC)CC1 + [H]", "bond_dissociation_enthalpy_kcal_per_mol": 93.1}
{"substituent": "acetyl", "molecule": "C#CN1CCC(C(C)=O)CC1", "product": "C#CN1[CH]CC(C(C)=O)CC1 + [H]", "bond_dissociation_enthalpy_kcal_per_mol": 93.1}
{"substituent": "carbamoyl", "molecule": "C#CN1CCC(C(N)=O)CC1", "product": "C#CN1[CH]CC(C(N)=O)CC1 + [H]", "bond_dissociation_enthalpy_kcal_per_mol": 93.2}
{"substituent": "aminomethyl", "molecule": "C#CN1CCC(CN)CC1", "product": "C#CN1[CH]CC(CN)CC1 + [H]", "bond_dissociation_enthalpy_kcal_per_mol": 93.2}
{"substituent": "formyl", "molecule": "C#CN1CCC(C=O)CC1", "product": "C#CN1[CH]CC(C=O)CC1 + [H]", "bond_dissociation_enthalpy_kcal_per_mol": 93.3}
{"substituent": "dimethylamino", "molecule": "C#CN1CCC(N(C)C)CC1", "product": "C#CN1[CH]CC(N(C)C)CC1 + [H]", "bond_dissociation_enthalpy_kcal_per_mol": 93.3}
{"substituent": "isopropyl", "molecule": "C#CN1CCC(C(C)C)CC1", "product": "C#CN1[CH]CC(C(C)C)CC1 + [H]", "bond_dissociation_enthalpy_kcal_per_mol": 93.4}
{"substituent": "amino", "molecule": "C#CN1CCC(N)CC1", "product": "C#CN1[CH]CC(N)CC1 + [H]", "bond_dissociation_enthalpy_kcal_per_mol": 93.4}
{"substituent": "methylsulfonyl", "molecule": "C#CN1CCC(S(C)(=O)=O)CC1", "product": "C#CN1[CH]CC(S(C)(=O)=O)CC1 + [H]", "bond_dissociation_enthalpy_kcal_per_mol": 93.4}
{"substituent": "ethynyl", "molecule": "C#CC1CCN(C#C)CC1", "product": "C#CC1C[CH]N(C#C)CC1 + [H]", "bond_dissociation_enthalpy_kcal_per_mol": 93.4}
{"substituent": "mercapto", "molecule": "C#CN1CCC(S)CC1", "product": "C#CN1[CH]CC(S)CC1 + [H]", "bond_dissociation_enthalpy_kcal_per_mol": 93.4}
{"substituent": "vinyl", "molecule": "C#CN1CCC(C=C)CC1", "product": "C#CN1[CH]CC(C=C)CC1 + [H]", "bond_dissociation_enthalpy_kcal_per_mol": 93.4}
{"substituent": "tert-butyl", "molecule": "C#CN1CCC(C(C)(C)C)CC1", "product": "C#CN1[CH]CC(C(C)(C)C)CC1 + [H]", "bond_dissociation_enthalpy_kcal_per_mol": 93.4}
{"substituent": "cyclopropyl", "molecule": "C#CN1CCC(C2CC2)CC1", "product": "C#CN1[CH]CC(C2CC2)CC1 + [H]", "bond_dissociation_enthalpy_kcal_per_mol": 93.4}
{"substituent": "chloro", "molecule": "C#CN1CCC(Cl)CC1", "product": "C#CN1[CH]CC(Cl)CC1 + [H]", "bond_dissociation_enthalpy_kcal_per_mol": 93.4}
{"substituent": "methyl", "molecule": "C#CN1CCC(C)CC1", "product": "C#CN1[CH]CC(C)CC1 + [H]", "bond_dissociation_enthalpy_kcal_per_mol": 93.4}
{"substituent": "H", "molecule": "C#CN1CCCCC1", "product": "C#CN1[CH]CCCC1 + [H]", "bond_dissociation_enthalpy_kcal_per_mol": 93.4}
{"substituent": "methoxy", "molecule": "C#CN1CCC(OC)CC1", "product": "C#CN1[CH]CC(OC)CC1 + [H]", "bond_dissociation_enthalpy_kcal_per_mol": 93.4}
{"substituent": "ethyl", "molecule": "C#CN1CCC(CC)CC1", "product": "C#CN1[CH]CC(CC)CC1 + [H]", "bond_dissociation_enthalpy_kcal_per_mol": 93.4}
{"substituent": "cyano", "molecule": "C#CN1CCC(C#N)CC1", "product": "C#CN1[CH]CC(C#N)CC1 + [H]", "bond_dissociation_enthalpy_kcal_per_mol": 93.4}
{"substituent": "bromo", "molecule": "C#CN1CCC(Br)CC1", "product": "C#CN1[CH]CC(Br)CC1 + [H]", "bond_dissociation_enthalpy_kcal_per_mol": 93.4}
{"substituent": "hydroxy", "molecule": "C#CN1CCC(O)CC1", "product": "C#CN1[CH]CC(O)CC1 + [H]", "bond_dissociation_enthalpy_kcal_per_mol": 93.5}
{"substituent": "phenyl", "molecule": "C#CN1CCC(c2ccccc2)CC1", "product": "C#CN1[CH]CC(c2ccccc2)CC1 + [H]", "bond_dissociation_enthalpy_kcal_per_mol": 93.5}
{"substituent": "benzyl", "molecule": "C#CN1CCC(Cc2ccccc2)CC1", "product": "C#CN1[CH]CC(Cc2ccccc2)CC1 + [H]", "bond_dissociation_enthalpy_kcal_per_mol": 93.5}
{"substituent": "hydroxymethyl", "molecule": "C#CN1CCC(CO)CC1", "product": "C#CN1[CH]CC(CO)CC1 + [H]", "bond_dissociation_enthalpy_kcal_per_mol": 93.5}
{"substituent": "carboxy", "molecule": "C#CN1CCC(C(=O)O)CC1", "product": "C#CN1[CH]CC(C(=O)O)CC1 + [H]", "bond_dissociation_enthalpy_kcal_per_mol": 93.5}
{"substituent": "methylthio", "molecule": "C#CN1CCC(SC)CC1", "product": "C#CN1[CH]CC(SC)CC1 + [H]", "bond_dissociation_enthalpy_kcal_per_mol": 93.5}
{"substituent": "trifluoromethyl", "molecule": "C#CN1CCC(C(F)(F)F)CC1", "product": "C#CN1[CH]CC(C(F)(F)F)CC1 + [H]", "bond_dissociation_enthalpy_kcal_per_mol": 93.6}
{"substituent": "acetoxy", "molecule": "C#CN1CCC(OC(C)=O)CC1", "product": "C#CN1[CH]CC(OC(C)=O)CC1 + [H]", "bond_dissociation_enthalpy_kcal_per_mol": 93.7}
{"substituent": "fluoro", "molecule": "C#CN1CCC(F)CC1", "product": "C#CN1[CH]CC(F)CC1 + [H]", "bond_dissociation_enthalpy_kcal_per_mol": 94.2}
{"substituent": "nitro", "molecule": "C#CN1CCC([N+](=O)[O-])CC1", "product": "C#CN1[CH]CC([N+](=O)[O-])CC1 + [H]", "bond_dissociation_enthalpy_kcal_per_mol": 95.7}